## Heats of reaction (calculated, gas phase, 298.15 K, ±0.6 kcal/mol)

| reaction | type | ΔH (kcal/mol) | Gibbs energy of reaction (kcal/mol) |
| --- | --- | --- | --- |
| FC(F)C1CCC1Cc1ccccc1Br + C (methane) -> CC1CCC1C(F)F + Cc1ccccc1Br | exchange of groups with methane | 3.8 | 0.5 |
| FC(F)C1CCC1Cc1ccccc1Br + [H][H] (hydrogen) -> CC(Cc1ccccc1Br)C(C)C(F)F | opening of the four-membered ring with hydrogen | -30.9 | -23.0 |
| FC(F)C1CCC1Cc1ccccc1Br + O[N+](=O)[O-] (nitric acid) -> O=[N+]([O-])c1ccc(CC2CCC2C(F)F)c(Br)c1 + O (water) | nitration of the aromatic ring with nitric acid | -28.9 | -27.3 |
| FC(F)C1CCC1Cc1ccccc1Br + Cl (hydrogen chloride) -> FC(F)C1CCC1Cc1ccccc1Cl + Br (hydrogen bromide) | exchange of bromine for chlorine | 1.5 | 1.3 |
| FC(F)C1CCC1Cc1ccccc1Br + ClCl (chlorine) -> FC(F)C1CCC1Cc1c(Cl)cccc1Br + Cl (hydrogen chloride) | chlorination of the aromatic ring | -28.4 | -27.6 |
| FC(F)C1CCC1Cc1ccccc1Br + ClCl (chlorine) -> FC(F)C1CCC1(Cl)Cc1ccccc1Br + Cl (hydrogen chloride) | chlorination of a saturated carbon | -30.0 | -29.2 |
| FC(F)C1CCC1Cc1ccccc1Br + O[N+](=O)[O-] (nitric acid) -> O=[N+]([O-])c1cccc(Br)c1CC1CCC1C(F)F + O (water) | nitration of the aromatic ring with nitric acid | -25.6 | -24.0 |
| FC(F)C1CCC1Cc1ccccc1Br + ClCl (chlorine) -> FC(F)C1CCC1Cc1cccc(Cl)c1Br + Cl (hydrogen chloride) | chlorination of the aromatic ring | -26.9 | -26.2 |
| FC(F)C1CCC2(C(F)F)SCCC12 + C (methane) -> CC1CCC2(C(F)F)SCCC12 + FCF | exchange of groups with methane | 8.9 | 7.3 |
| FC(F)C1CCC2(C(F)F)SCCC12 + ClCl (chlorine) -> FC(F)C1C(Cl)CC2(C(F)F)SCCC12 + Cl (hydrogen chloride) | chlorination of a saturated carbon | -30.0 | -29.5 |
| FC(F)C1CCC2(C(F)F)SCCC12 + OO (hydrogen peroxide) -> O=S1CCC2C(C(F)F)CCC21C(F)F + O (water) | oxidation of the sulfur atom with hydrogen peroxide | -51.4 | -50.0 |
| FC(F)C1CCC2(C(F)F)SCCC12 + ClCl (chlorine) -> FC(F)C1CCC2(C(F)F)SCCC12Cl + Cl (hydrogen chloride) | chlorination of a saturated carbon | -27.9 | -27.4 |
| FC(F)C1CCC2(C(F)F)SCCC12 + C (methane) -> CC12CCC(C(F)F)C1CCS2 + FCF | exchange of groups with methane | 9.6 | 7.5 |
| FC(F)C1CCCC1Cl -> FC(F)C1=CCCC1 + Cl (hydrogen chloride) | loss of hydrogen chloride | 14.4 | 3.1 |
| FC(F)C1CCCC1Cl + O (water) -> OC1CCCC1C(F)F + Cl (hydrogen chloride) | exchange of chlorine for hydroxyl | 4.9 | 5.4 |
| FC(F)C1CCCC1Cl -> FC(F)C1C=CCC1 + Cl (hydrogen chloride) | loss of hydrogen chloride | 13.6 | 2.8 |
| FC(F)C1CCCC1Cl + ClCl (chlorine) -> FC(F)C1CC(Cl)CC1Cl + Cl (hydrogen chloride) | chlorination of a saturated carbon | -29.7 | -28.9 |
| FC(F)C1CCCC1Cl + C (methane) -> CC1CCCC1Cl + FCF | exchange of groups with methane | 8.5 | 6.8 |
| FC(F)C1CCCC1Cl + ClCl (chlorine) -> FC(F)C1CCC(Cl)C1Cl + Cl (hydrogen chloride) | chlorination of a saturated carbon | -30.0 | -29.3 |
| FC(F)C1CCCCC2SCNC21 + OO (hydrogen peroxide) -> O=S1CNC2C(C(F)F)CCCCC21 + O (water) | oxidation of the sulfur atom with hydrogen peroxide | -51.5 | -50.0 |
| FC(F)C1CCCCC2SCNC21 + C (methane) -> CC1CCCCC2SCNC12 + FCF | exchange of groups with methane | 10.3 | 8.2 |
| FC(F)C1CCCCC2SCNC21 + ClCl (chlorine) -> FC(F)C1C(Cl)CCCC2SCNC21 + Cl (hydrogen chloride) | chlorination of a saturated carbon | -26.1 | -25.0 |
| FC(F)C1CCCCC2SCNC21 + ClCl (chlorine) -> FC(F)C1CC(Cl)CCC2SCNC21 + Cl (hydrogen chloride) | chlorination of a saturated carbon | -32.0 | -31.3 |
| FC(F)C1CCCN1 + ClCl (chlorine) -> FC(F)C1CC(Cl)CN1 + Cl (hydrogen chloride) | chlorination of a saturated carbon | -28.7 | -27.8 |
| FC(F)C1CCCN1 + ClCl (chlorine) -> FC(F)(Cl)C1CCCN1 + Cl (hydrogen chloride) | chlorination of a saturated carbon | -30.2 | -28.9 |
| FC(F)C1CCCN1 + C (methane) -> CC1CCCN1 + FCF | exchange of groups with methane | 9.3 | 7.7 |
| FC(F)C1CCCSC1 + ClCl (chlorine) -> FC(F)C1CCCSC1Cl + Cl (hydrogen chloride) | chlorination of a saturated carbon | -29.4 | -28.6 |
| FC(F)C1CCCSC1 + C (methane) -> CC1CCCSC1 + FCF | exchange of groups with methane | 8.3 | 6.5 |
| FC(F)C1CCCSC1 + ClCl (chlorine) -> FC(F)C1(Cl)CCCSC1 + Cl (hydrogen chloride) | chlorination of a saturated carbon | -28.7 | -27.7 |
| FC(F)C1CCCSC1 + OO (hydrogen peroxide) -> O=S1CCCC(C(F)F)C1 + O (water) | oxidation of the sulfur atom with hydrogen peroxide | -52.9 | -51.4 |
| FC(F)C1CCNC1 + ClCl (chlorine) -> FC(F)(Cl)C1CCNC1 + Cl (hydrogen chloride) | chlorination of a saturated carbon | -30.0 | -29.0 |
| FC(F)C1CCNC1 + C (methane) -> CC1CCNC1 + FCF | exchange of groups with methane | 10.7 | 8.6 |
| FC(F)C1CCNC1 + ClCl (chlorine) -> FC(F)C1CNCC1Cl + Cl (hydrogen chloride) | chlorination of a saturated carbon | -29.3 | -28.7 |
| FC(F)C1CCON1 + C (methane) -> CC1CCON1 + FCF | exchange of groups with methane | 7.2 | 5.4 |
| FC(F)C1CCON1 + ClCl (chlorine) -> FC(F)C1(Cl)CCON1 + Cl (hydrogen chloride) | chlorination of a saturated carbon | -28.8 | -28.2 |
| FC(F)C1CCON1 + ClCl (chlorine) -> FC(F)C1CC(Cl)ON1 + Cl (hydrogen chloride) | chlorination of a saturated carbon | -34.9 | -34.2 |